## Computed bond strengths (isolated molecules, 298.15 K, ±0.5 kcal/mol)

### C#CN1CCOC(Cl)C1

| bond | radicals formed | bond dissociation enthalpy (kcal/mol) |
| --- | --- | --- |
| C-Cl | C#CN1C[CH]OCC1 + [Cl] (chlorine atom) | 84.1 |
| C-H | C#CN1[CH]C(Cl)OCC1 + [H] (hydrogen atom) | 90.8 |
| C-H | C#CN1[CH]COC(Cl)C1 + [H] (hydrogen atom) | 94.3 |
| C-H | C#CN1CCO[C](Cl)C1 + [H] (hydrogen atom) | 96.9 |
| C-H | C#CN1C[CH]OC(Cl)C1 + [H] (hydrogen atom) | 99.2 |
| C-N | [C]#C + ClC1C[N]CCO1 | 114.2 |
| C-H | [C]#CN1CCOC(Cl)C1 + [H] (hydrogen atom) | 114.9 |

### C#CN1CCOC(F)C1

| bond | radicals formed | bond dissociation enthalpy (kcal/mol) |
| --- | --- | --- |
| C-H | C#CN1[CH]C(F)OCC1 + [H] (hydrogen atom) | 92.7 |
| C-H | C#CN1[CH]COC(F)C1 + [H] (hydrogen atom) | 94.5 |
| C-H | C#CN1C[CH]OC(F)C1 + [H] (hydrogen atom) | 99.2 |
| C-H | C#CN1CCO[C](F)C1 + [H] (hydrogen atom) | 99.5 |
| C-N | [C]#C + FC1C[N]CCO1 | 113.9 |
| C-H | [C]#CN1CCOC(F)C1 + [H] (hydrogen atom) | 114.8 |
| C-F | C#CN1C[CH]OCC1 + [F] (fluorine atom) | 117.4 |

### C#CN1CCOC(N(C)C)C1

| bond | radicals formed | bond dissociation enthalpy (kcal/mol) |
| --- | --- | --- |
| C-N | C#CN1CCOC([N]C)C1 + [CH3] (methyl radical) | 79.8 |
| C-N | C#CN1C[CH]OCC1 + C[N]C | 81.9 |
| C-H | C#CN1[CH]C(N(C)C)OCC1 + [H] (hydrogen atom) | 93.1 |
| C-H | C#CN1CCOC(N([CH2])C)C1 + [H] (hydrogen atom) | 94.1 |
| C-H | C#CN1CCO[C](N(C)C)C1 + [H] (hydrogen atom) | 94.1 |
| C-H | C#CN1[CH]COC(N(C)C)C1 + [H] (hydrogen atom) | 94.5 |
| C-H | C#CN1C[CH]OC(N(C)C)C1 + [H] (hydrogen atom) | 97.1 |
| C-H | [C]#CN1CCOC(N(C)C)C1 + [H] (hydrogen atom) | 113.6 |
| C-N | [C]#C + CN(C)C1C[N]CCO1 | 114.0 |

### C#CN1CCOC(N)C1

| bond | radicals formed | bond dissociation enthalpy (kcal/mol) |
| --- | --- | --- |
| C-N | C#CN1C[CH]OCC1 + [NH2] (amino radical) | 91.4 |
| C-H | C#CN1[CH]C(N)OCC1 + [H] (hydrogen atom) | 94.2 |
| C-H | C#CN1CCO[C](N)C1 + [H] (hydrogen atom) | 96.3 |
| C-H | C#CN1C[CH]OC(N)C1 + [H] (hydrogen atom) | 98.0 |
| C-H | C#CN1[CH]COC(N)C1 + [H] (hydrogen atom) | 98.3 |
| N-H | C#CN1CCOC([NH])C1 + [H] (hydrogen atom) | 103.3 |
| C-H | [C]#CN1CCOC(N)C1 + [H] (hydrogen atom) | 113.9 |
| C-N | [C]#C + NC1C[N]CCO1 | 114.3 |

### C#CN1CCOC(NC(C)=O)C1

| bond | radicals formed | bond dissociation enthalpy (kcal/mol) |
| --- | --- | --- |
| C-C | C#CN1CCOC(N[C]=O)C1 + [CH3] (methyl radical) | 88.4 |
| C-H | C#CN1[CH]COC(NC(C)=O)C1 + [H] (hydrogen atom) | 94.7 |
| C-H | C#CN1[CH]C(NC(C)=O)OCC1 + [H] (hydrogen atom) | 94.9 |
| C-H | C#CN1CCO[C](NC(C)=O)C1 + [H] (hydrogen atom) | 95.2 |
| C-N | C#CN1CCOC([NH])C1 + C[C]=O (acetyl radical) | 95.4 |
| C-H | C#CN1C[CH]OC(NC(C)=O)C1 + [H] (hydrogen atom) | 96.6 |
| C-N | C#CN1C[CH]OCC1 + CC([NH])=O | 97.0 |
| C-H | C#CN1CCOC(NC([CH2])=O)C1 + [H] (hydrogen atom) | 98.4 |
| N-H | C#CN1CCOC([N]C(C)=O)C1 + [H] (hydrogen atom) | 109.6 |
| C-H | [C]#CN1CCOC(NC(C)=O)C1 + [H] (hydrogen atom) | 113.9 |
| C-N | [C]#C + CC(=O)NC1C[N]CCO1 | 114.3 |

### C#CN1CCOC(O)C1

| bond | radicals formed | bond dissociation enthalpy (kcal/mol) |
| --- | --- | --- |
| C-H | C#CN1[CH]C(O)OCC1 + [H] (hydrogen atom) | 94.3 |
| C-H | C#CN1[CH]COC(O)C1 + [H] (hydrogen atom) | 94.8 |
| C-H | C#CN1CCO[C](O)C1 + [H] (hydrogen atom) | 95.3 |
| C-H | C#CN1C[CH]OC(O)C1 + [H] (hydrogen atom) | 96.9 |
| C-O | C#CN1C[CH]OCC1 + [OH] (hydroxyl radical) | 99.8 |
| O-H | C#CN1CCOC([O])C1 + [H] (hydrogen atom) | 104.2 |
| C-H | [C]#CN1CCOC(O)C1 + [H] (hydrogen atom) | 114.4 |
| C-N | [C]#C + OC1C[N]CCO1 | 114.6 |